## Torsional profiles, calculated (isolated molecules, the rest relaxed at each angle, atoms numbered as in the SMILES, hydrogens last, ±0.4 kJ/mol)

### CC(C)CP

C1-C2-C4-P5 angle (degrees)  torsional energy (kJ/mol)
-150                         4.4
-120                         11.2
-90                          4.6
-60                          0.0
-30                          10.6
0                            20.7
30                           10.6
60                           0.0
90                           4.6
120                          11.2
150                          4.4
180                          1.6

### CCC1=CCC[C@@H]1Cl

C1-C2-C3-C4 angle (degrees)  torsional energy (kJ/mol)
-150                         4.1
-120                         1.4
-90                          4.7
-60                          8.9
-30                          4.1
0                            0.0
30                           4.3
60                           7.6
90                           6.6
120                          5.8
150                          10.0
180                          12.3

### Cc1ccc(C2=C[C@@H](C=O)C2)cc1

C7-C8-C9-O10 angle (degrees)  torsional energy (kJ/mol)
-150                          1.6
-120                          0.1
-90                           4.9
-60                           9.7
-30                           6.6
0                             5.2
30                            9.3
60                            9.1
90                            4.7
120                           4.2
150                           8.5
180                           8.0

### Cc1ccc(C(=O)[C@@H]2CO2)cc1

C5-C6-C8-C9 angle (degrees)  torsional energy (kJ/mol)
-150                         4.7
-120                         4.2
-90                          8.0
-60                          15.7
-30                          18.4
0                            13.4
30                           1.4
60                           0.8
90                           4.1
120                          5.3
150                          4.1
180                          4.7